Computed isomers of C9H14N6O3 (isolated molecules, 298.15 K, machine-learned potential, ±0.012 eV)

isomer: enthalpy above the lowest of these (eV)
CCN(C#N)c1nc(/C=N/OCCO)nn1CO: 0.025
CCN(C#N)c1nc(/C=N\OCCO)nn1CO: 0.000